Bonds broken and formed, computed (isolated molecules, 298.15 K, bond dissociation enthalpies in kcal/mol, from a machine-learned potential, ±0.4 kcal/mol)

ClCC(Cl)Cl + O -> OCCl + ClCCl: ΔH 12.2 kcal/mol
  broken: C-C in ClCC(Cl)Cl 84.0, O-H in O 118.6
  formed: C-O in OCCl 94.6, C-H in ClCCl 95.8

FC(F)(F)C(Cl)Cl + N -> NC(Cl)C(F)(F)F + Cl: ΔH -8.6 kcal/mol
  broken: C-Cl in FC(F)(F)C(Cl)Cl 76.5, N-H in N 107.2
  formed: C-N in NC(Cl)C(F)(F)F 89.3, Cl-H in Cl 103.0

O=CC(Cl)Cl + OO -> O=C(O)C(Cl)Cl + O: ΔH -84.2 kcal/mol
  broken: C-H in O=CC(Cl)Cl 92.8, O-O in OO 50.1
  formed: C-O in O=C(O)C(Cl)Cl 108.5, H-O in O 118.6

O=[N+]([O-])C(Cl)Cl + O -> O=[N+]([O-])C(O)(Cl)Cl + [H][H]: ΔH 13.3 kcal/mol
  broken: C-H in O=[N+]([O-])C(Cl)Cl 92.3, O-H in O 118.6
  formed: C-O in O=[N+]([O-])C(O)(Cl)Cl 93.5, H-H in [H][H] 104.1